## Reaction energies (computed, gas phase, 298.15 K, ±2 to 4 kJ/mol)

reaction: type | heat of reaction (kJ/mol)
CN(C)c1ccncc1S + O[N+](=O)[O-] -> CN(C)c1c(S)cncc1[N+](=O)[O-] + O: nitration of the aromatic ring with nitric acid | -99.0
CN(C)c1ccncc1S + ClCl -> CN(C)c1ccnc(Cl)c1S + Cl: chlorination of the aromatic ring | -128.1
CN(C)c1ccncc1S + ClCl -> CN(C)c1cc(Cl)ncc1S + Cl: chlorination of the aromatic ring | -128.9
CN(C)c1ccncc1S + ClCl -> CN(CCl)c1ccncc1S + Cl: chlorination of a saturated carbon | -135.3
CC(C)c1ccc(Cc2ccccc2)nc1 + ClCl -> CC(C)c1ccc(Cc2ccc(Cl)cc2)nc1 + Cl: chlorination of the aromatic ring | -123.5
CC(C)c1ccc(Cc2ccccc2)nc1 + O[N+](=O)[O-] -> CC(C)c1cnc(Cc2ccccc2)c([N+](=O)[O-])c1 + O: nitration of the aromatic ring with nitric acid | -114.8
CC(C)c1ccc(Cc2ccccc2)nc1 + ClCl -> CC(C)c1ccc(C(Cl)c2ccccc2)nc1 + Cl: chlorination of a saturated carbon | -116.9
CC(C)c1ccc(Cc2ccccc2)nc1 + ClCl -> CC(C)c1ccc(Cc2ccccc2)nc1Cl + Cl: chlorination of the aromatic ring | -130.7
O=[N+]([O-])c1ccccc1-c1ccccc1 + O[N+](=O)[O-] -> O=[N+]([O-])c1ccc(-c2ccccc2[N+](=O)[O-])cc1 + O: nitration of the aromatic ring with nitric acid | -125.4
O=[N+]([O-])c1ccccc1-c1ccccc1 + 3 [H][H] -> Nc1ccccc1-c1ccccc1 + 2 O: reduction of the nitro group with hydrogen | -475.7
O=[N+]([O-])c1ccccc1-c1ccccc1 + ClCl -> O=[N+]([O-])c1cccc(Cl)c1-c1ccccc1 + Cl: chlorination of the aromatic ring | -106.9
O=[N+]([O-])c1ccccc1-c1ccccc1 + O[N+](=O)[O-] -> O=[N+]([O-])c1ccccc1-c1ccccc1[N+](=O)[O-] + O: nitration of the aromatic ring with nitric acid | -113.9
NCC=NC(=O)CCF + [H][H] -> NCCNC(=O)CCF: hydrogenation of the C=N bond | -141.2
NCC=NC(=O)CCF + ClCl -> NC(Cl)C=NC(=O)CCF + Cl: chlorination of a saturated carbon | -135.9
NCC=NC(=O)CCF + C -> CCCF + NCC=NC=O: exchange of groups with methane | 39.0
NCC=NC(=O)CCF + ClCl -> NCC=NC(=O)CC(F)Cl + Cl: chlorination of a saturated carbon | -127.9
COC(=O)CC(O)C#N + O -> COC(=O)CC(O)C(N)=O: addition of water to the C≡N bond | -100.9
COC(=O)CC(O)C#N + C -> CC(O)C#N + COC(C)=O: exchange of groups with methane | 13.4
COC(=O)CC(O)C#N + ClCl -> COC(=O)CC(O)(Cl)C#N + Cl: chlorination of a saturated carbon | -118.1
COC(=O)CC(O)C#N + C -> CCC(=O)OC + N#CCO: exchange of groups with methane | 31.1
OC1CCCCC1Br + ClCl -> OC1(Cl)CCCCC1Br + Cl: chlorination of a saturated carbon | -139.7
OC1CCCCC1Br + ClCl -> OC1CCCC(Cl)C1Br + Cl: chlorination of a saturated carbon | -122.0
OC1CCCCC1Br -> BrC1C=CCCC1 + O: loss of water | 51.2
OC1CCCCC1Br -> OC1=CCCCC1 + Br: loss of hydrogen bromide | 66.1
CSc1cccc(OCC(C)=O)c1 + O[N+](=O)[O-] -> CSc1cccc(OCC(C)=O)c1[N+](=O)[O-] + O: nitration of the aromatic ring with nitric acid | -94.2
CSc1cccc(OCC(C)=O)c1 + ClCl -> CSc1cc(Cl)cc(OCC(C)=O)c1 + Cl: chlorination of the aromatic ring | -121.7
CSc1cccc(OCC(C)=O)c1 + C -> CC + CSc1cccc(OCC=O)c1: exchange of groups with methane | 47.7
CSc1cccc(OCC(C)=O)c1 + ClCl -> CSc1cc(OCC(C)=O)ccc1Cl + Cl: chlorination of the aromatic ring | -110.6
CS(=O)(=O)CNC(=O)c1cccc(C(=O)O)c1 + CO -> COC(=O)c1cccc(C(=O)NCS(C)(=O)=O)c1 + O: esterification with methanol | -21.2
CS(=O)(=O)CNC(=O)c1cccc(C(=O)O)c1 + ClCl -> CS(=O)(=O)CNC(=O)c1cccc(C(=O)O)c1Cl + Cl: chlorination of the aromatic ring | -87.0
CS(=O)(=O)CNC(=O)c1cccc(C(=O)O)c1 -> CS(=O)(=O)CNC(=O)c1ccccc1 + O=C=O: loss of carbon dioxide | -18.5
CS(=O)(=O)CNC(=O)c1cccc(C(=O)O)c1 + O -> CS(=O)(=O)CN + O=C(O)c1cccc(C(=O)O)c1: hydrolysis of the C(=O)-N bond | 20.9
FCN1C=CCC1 + [H][H] -> FCN1CCCC1: hydrogenation of the C=C bond | -104.9
FCN1C=CCC1 + Br -> FCN1CCC(Br)C1: addition of hydrogen bromide to the C=C bond | -53.1
FCN1C=CCC1 + O -> OC1CCN(CF)C1: addition of water to the C=C bond | -32.1
FCN1C=CCC1 + O -> OC1CCCN1CF: addition of water to the C=C bond | -54.6
C=CCC1CCC1C(=O)O + C -> C=C + CCC1CCC1C(=O)O: exchange of groups with methane | 20.0
C=CCC1CCC1C(=O)O + ClCl -> C=CCC1C(Cl)CC1C(=O)O + Cl: chlorination of a saturated carbon | -131.7
C=CCC1CCC1C(=O)O + Cl -> O=C(O)C1CCC1CCCCl: addition of hydrogen chloride to the C=C bond | -63.2
C=CCC1CCC1C(=O)O + Br -> CC(Br)CC1CCC1C(=O)O: addition of hydrogen bromide to the C=C bond | -84.6
CC(C)(C)CNC(=O)CF + C -> CC(C)(C)C + CNC(=O)CF: exchange of groups with methane | 20.6
CC(C)(C)CNC(=O)CF + ClCl -> CC(C)(CCl)CNC(=O)CF + Cl: chlorination of a saturated carbon | -122.9
CC(C)(C)CNC(=O)CF + C -> CC + CC(C)CNC(=O)CF: exchange of groups with methane | 22.9
CC(C)(C)CNC(=O)CF + O -> CC(C)(C)CN + O=C(O)CF: hydrolysis of the C(=O)-N bond | 49.1
C#CC(CN)P(C)ON=C(F)c1nnno1 + ClCl -> C#CC(C(N)Cl)P(C)ON=C(F)c1nnno1 + Cl: chlorination of a saturated carbon | -134.3
C#CC(CN)P(C)ON=C(F)c1nnno1 + C -> C#CCP(C)ON=C(F)c1nnno1 + CCN: exchange of groups with methane | 18.4
C#CC(CN)P(C)ON=C(F)c1nnno1 + ClCl -> C#CC(Cl)(CN)P(C)ON=C(F)c1nnno1 + Cl: chlorination of a saturated carbon | -112.2
C#CC(CN)P(C)ON=C(F)c1nnno1 + C -> C#C + CC(CN)P(C)ON=C(F)c1nnno1: exchange of groups with methane | 38.8